Calculated positions (Å), relaxed molecules. Atoms in no particular order

Positions:
H1 -1.935 1.807 0.507
H2 1.407 1.123 1.286
H3 0.211 3.145 -0.485
C4 -0.394 2.436 -1.053
S5 -2.146 -0.709 1.951
C6 -2.126 -2.389 2.284
C7 0.485 1.490 -1.891
H8 3.006 1.049 1.012
H9 -1.085 3.014 -1.668
C10 -0.670 -2.198 0.494
N11 2.108 1.134 0.556
C12 1.895 0.007 -0.349
H13 1.473 1.909 -2.079
H14 1.903 -0.965 0.158
H15 2.707 0.003 -1.077
C16 -1.296 -3.061 1.432
H17 0.018 -2.534 -0.267
C18 -1.112 1.499 -0.126
H19 0.472 -0.692 -1.771
H20 -2.720 -2.789 3.087
C21 -1.036 -0.881 0.639
H22 -1.139 -4.127 1.475
C23 -0.605 0.257 -0.156
C24 0.574 0.168 -1.104
H25 0.006 1.306 -2.853

Bonds of each atom but hydrogen, with their lengths:
C4: H3 1.091, C7 1.539, H9 1.091, C18 1.501
S5: C6 1.713, C21 1.727
C6: S5 1.713, C16 1.366, H20 1.076
C7: C4 1.539, H13 1.090, C24 1.541, H25 1.090
C10: C16 1.420, H17 1.080, C21 1.375
N11: H2 1.012, H8 1.011, C12 1.461
C12: N11 1.461, H14 1.096, H15 1.091, C24 1.530
C16: C6 1.366, C10 1.420, H22 1.078
C18: H1 1.083, C4 1.501, C23 1.342
C21: S5 1.727, C10 1.375, C23 1.454
C23: C18 1.342, C21 1.454, C24 1.515
C24: C7 1.541, C12 1.530, H19 1.093, C23 1.515

Double bond: C18=C23
Aromatic bonds: S5:C6, S5:C21, C6:C16, C10:C16, C10:C21

SMILES: NC[C@@H]1CCC=C1c1cccs1

Atoms in the order of the SMILES: N11, C12, C24, C7, C4, C18, C23, C21, C10, C16, C6, S5

Positions:
H1 -0.654 1.919 -0.442
C2 -0.063 -0.444 0.712
O3 2.605 -1.857 2.442
H4 0.486 2.434 -4.471
C5 -0.577 1.938 -2.533
H6 2.926 -1.710 1.551
H7 -1.355 -1.781 -0.382
H8 1.677 0.001 2.600
C9 -1.559 0.119 -1.204
H10 -2.256 -0.253 -1.944
C11 -1.039 -0.746 -0.322
C12 1.434 -1.065 2.610
C13 -0.014 2.200 -3.565
H14 -2.197 2.151 -1.233
H15 0.308 0.571 0.793
C16 0.409 -1.362 1.566
H17 0.067 -2.390 1.502
C18 -1.260 1.590 -1.284
H19 1.061 -1.316 3.602

Bonds of each atom but hydrogen, with their lengths:
C2: C11 1.454, H15 1.084, C16 1.340
O3: H6 0.958, C12 1.424
C5: C13 1.204, C18 1.465
C9: H10 1.082, C11 1.340, C18 1.503
C11: C2 1.454, H7 1.084, C9 1.340
C12: O3 1.424, H8 1.093, C16 1.493, H19 1.089
C13: H4 1.061, C5 1.204
C16: C2 1.340, C12 1.493, H17 1.085
C18: H1 1.088, C5 1.465, C9 1.503, H14 1.093

Double bonds: C2=C16, C9=C11
Triple bond: C5#C13

SMILES: C#CC/C=C\C=C\CO

Atoms in the order of the SMILES: C13, C5, C18, C9, C11, C2, C16, C12, O3